**Geometry (computed, gas phase, Å, at the energy minimum)**

14
C4H4F3NO2
C 1.672 1.588 -0.178
H -1.827 -2.885 0.918
H -0.175 -2.717 0.275
H 0.200 2.700 -1.418
F 2.307 0.508 -0.629
H -0.610 -1.894 1.766
C -0.986 -2.213 0.797
O -0.352 -0.143 -0.079
N -0.655 0.991 -0.829
C -1.424 -1.022 0.003
O -2.488 -0.824 -0.487
C 0.336 1.789 -0.855
F 1.553 1.476 1.143
F 2.448 2.647 -0.426
SMILES: CC(=O)O/N=C\C(F)(F)F

15
C4H6N2O3
O -0.185 0.027 0.965
H -0.102 2.135 -0.177
N 0.067 0.072 -0.409
N 0.533 0.444 -3.025
O 0.024 -2.234 0.797
O 0.311 2.682 -2.682
H 0.524 -0.470 -2.610
C 0.068 1.277 -0.816
C 0.316 1.538 -2.268
C -0.468 -1.209 2.927
C -0.180 -1.264 1.458
H 0.287 -0.607 3.428
H -0.467 -2.217 3.324
H 0.705 0.565 -4.005
H -1.434 -0.739 3.094
SMILES: CC(=O)O/N=C/C(N)=O

15
C4H6N2O3
O -0.255 0.334 -0.425
H 1.619 1.042 -3.101
H 1.696 -0.490 -2.187
N 0.772 -0.356 0.238
C 0.398 -0.824 1.366
O -0.732 1.439 -2.252
H -1.905 0.283 0.680
O -0.927 -1.348 3.205
H 2.228 0.990 -1.422
C -0.906 -0.793 2.120
H -2.819 -0.166 2.100
C 1.510 0.579 -2.127
N -1.966 -0.169 1.572
H 1.176 -1.357 1.896
C 0.113 0.838 -1.661
SMILES: CC(=O)O/N=C\C(N)=O

16
C5H7NO3
H 0.928 -3.722 -1.382
H 1.094 -1.217 -1.540
H 0.632 2.776 -0.296
O -0.600 -2.406 -2.051
H 1.548 2.109 1.036
H -1.508 -1.181 0.205
O -0.962 0.958 1.018
O -1.252 2.797 2.171
H -0.530 -3.562 -0.272
N -0.096 0.326 0.107
C 0.708 2.752 0.788
H 0.860 3.750 1.183
C -0.565 -0.818 -0.196
C 0.098 -3.121 -1.036
C 0.199 -1.662 -1.126
C -0.556 2.219 1.390
SMILES: CC(=O)O/N=C/[C@H]1CO1